**Calculated bond dissociation enthalpies (gas phase, 298.15 K, from a machine-learned potential, ±0.5 kcal/mol)**

**ClC=Cc1cccs1**

bond: radicals formed; bond dissociation enthalpy (kcal/mol)
C-Cl: [Cl] (chlorine atom) + [CH]=Cc1cccs1; 95.5
C-H: ClC=[C]c1cccs1 + [H] (hydrogen atom); 103.0
C-H: Cl[C]=Cc1cccs1 + [H] (hydrogen atom); 109.6
C-H: ClC=Cc1[c]ccs1 + [H] (hydrogen atom); 115.7
C-H: ClC=Cc1c[c]cs1 + [H] (hydrogen atom); 115.7
C-H: ClC=Cc1cc[c]s1 + [H] (hydrogen atom); 117.5
C-C: [CH]=CCl + [c]1cccs1; 123.3

**ClCC=CCc1ccccc1**

C-Cl: [Cl] (chlorine atom) + [CH2]C=CCc1ccccc1; 70.1
C-H: ClCC=C[CH]c1ccccc1 + [H] (hydrogen atom); 81.5
C-H: Cl[CH]C=CCc1ccccc1 + [H] (hydrogen atom); 84.1
C-C: [CH2]C=CCCl + [c]1ccccc1 (phenyl radical); 88.0
C-C: [CH]=CCCl + [CH2]c1ccccc1 (benzyl radical); 89.9
C-C: [CH2]Cl + [CH]=CCc1ccccc1; 100.1
C-H: ClCC=[C]Cc1ccccc1 + [H] (hydrogen atom); 108.6
C-H: ClC[C]=CCc1ccccc1 + [H] (hydrogen atom); 109.2
C-H: ClCC=CCc1c[c]ccc1 + [H] (hydrogen atom); 112.6
C-H: ClCC=CCc1[c]cccc1 + [H] (hydrogen atom); 112.6
C-H: ClCC=CCc1cc[c]cc1 + [H] (hydrogen atom); 112.9

**ClCC=COc1ccccc1**

C-Cl: [Cl] (chlorine atom) + [CH2]C=COc1ccccc1; 68.4
C-O: [O]C=CCCl + [c]1ccccc1 (phenyl radical); 77.9
C-O: [CH]=CCCl + [O]c1ccccc1 (phenoxy radical); 80.3
C-H: Cl[CH]C=COc1ccccc1 + [H] (hydrogen atom); 83.6
C-C: [CH2]Cl + [CH]=COc1ccccc1; 102.3
C-H: ClCC=[C]Oc1ccccc1 + [H] (hydrogen atom); 109.0
C-H: ClC[C]=COc1ccccc1 + [H] (hydrogen atom); 112.5
C-H: ClCC=COc1c[c]ccc1 + [H] (hydrogen atom); 112.9
C-H: ClCC=COc1[c]cccc1 + [H] (hydrogen atom); 113.5
C-H: ClCC=COc1cc[c]cc1 + [H] (hydrogen atom); 113.7

**ClCC=Cc1ccccc1**

C-Cl: [Cl] (chlorine atom) + [CH2]C=Cc1ccccc1; 65.1
C-H: Cl[CH]C=Cc1ccccc1 + [H] (hydrogen atom); 79.9
C-C: [CH2]Cl + [CH]=Cc1ccccc1; 99.4
C-H: ClCC=[C]c1ccccc1 + [H] (hydrogen atom); 104.4
C-H: ClC[C]=Cc1ccccc1 + [H] (hydrogen atom); 108.3
C-H: ClCC=Cc1[c]cccc1 + [H] (hydrogen atom); 112.1
C-H: ClCC=Cc1c[c]ccc1 + [H] (hydrogen atom); 112.8
C-H: ClCC=Cc1cc[c]cc1 + [H] (hydrogen atom); 113.0
C-C: [CH]=CCCl + [c]1ccccc1 (phenyl radical); 117.1

**Clc1ccc(C=CBr)cc1**

C-Br: [CH]=Cc1ccc(Cl)cc1 + [Br] (bromine atom); 79.7
C-Cl: [Cl] (chlorine atom) + BrC=Cc1cc[c]cc1; 97.1
C-H: Clc1ccc([C]=CBr)cc1 + [H] (hydrogen atom); 101.6
C-H: Clc1ccc(C=[C]Br)cc1 + [H] (hydrogen atom); 108.2
C-H: Clc1c[c]c(C=CBr)cc1 + [H] (hydrogen atom); 111.8
C-H: Clc1[c]cc(C=CBr)cc1 + [H] (hydrogen atom); 114.5
C-C: Clc1cc[c]cc1 + [CH]=CBr; 115.5

**FC(F)(F)C=CCc1ccccc1**

C-H: FC(F)(F)C=C[CH]c1ccccc1 + [H] (hydrogen atom); 79.0
C-C: [CH2]C=CC(F)(F)F + [c]1ccccc1 (phenyl radical); 89.3
C-C: [CH]=CC(F)(F)F + [CH2]c1ccccc1 (benzyl radical); 91.7
C-H: FC(F)(F)C=[C]Cc1ccccc1 + [H] (hydrogen atom); 109.6
C-C: F[C](F)F + [CH]=CCc1ccccc1; 110.9
C-H: FC(F)(F)C=CCc1c[c]ccc1 + [H] (hydrogen atom); 112.8
C-H: FC(F)(F)C=CCc1[c]cccc1 + [H] (hydrogen atom); 112.8
C-H: FC(F)(F)C=CCc1cc[c]cc1 + [H] (hydrogen atom); 113.1
C-H: FC(F)(F)[C]=CCc1ccccc1 + [H] (hydrogen atom); 114.5
C-F: [F] (fluorine atom) + F[C](F)C=CCc1ccccc1; 118.8

**FC(F)(F)OC=CCl**

C-O: F[C](F)F + [O]C=CCl; 75.1
C-Cl: [CH]=COC(F)(F)F + [Cl] (chlorine atom); 95.6
C-O: [O]C(F)(F)F + [CH]=CCl; 107.8
C-H: FC(F)(F)OC=[C]Cl + [H] (hydrogen atom); 111.9
C-H: FC(F)(F)O[C]=CCl + [H] (hydrogen atom); 112.9
C-F: [F] (fluorine atom) + F[C](F)OC=CCl; 127.8

**FC(F)(F)c1ccc(C=CCCl)cc1**

C-Cl: [CH2]C=Cc1ccc(C(F)(F)F)cc1 + [Cl] (chlorine atom); 64.8
C-H: FC(F)(F)c1ccc(C=C[CH]Cl)cc1 + [H] (hydrogen atom); 79.7
C-C: [CH]=Cc1ccc(C(F)(F)F)cc1 + [CH2]Cl; 99.2
C-H: FC(F)(F)c1ccc([C]=CCCl)cc1 + [H] (hydrogen atom); 104.2
C-H: FC(F)(F)c1ccc(C=[C]CCl)cc1 + [H] (hydrogen atom); 108.2
C-C: F[C](F)F + ClCC=Cc1cc[c]cc1; 110.7
C-H: FC(F)(F)c1c[c]c(C=CCCl)cc1 + [H] (hydrogen atom); 112.7
C-H: FC(F)(F)c1[c]cc(C=CCCl)cc1 + [H] (hydrogen atom); 114.2
C-F: [F] (fluorine atom) + F[C](F)c1ccc(C=CCCl)cc1; 117.3
C-C: FC(F)(F)c1cc[c]cc1 + [CH]=CCCl; 117.4